Calculated isomers (gas phase, 298.15 K)

**C5H9Cl (±0.7 kJ/mol)**

| isomer | enthalpy above the lowest of these (kJ/mol) |
| --- | --- |
| CC(C)/C=C/Cl | 1 |
| CC(C)/C=C\Cl | 0 |

**C13H9N5O4 (±4 kJ/mol)**

| isomer | enthalpy above the lowest of these (kJ/mol) |
| --- | --- |
| C#CCN(COc1cccnc1)c1nc([N+](=O)[O-])oc1C#N | 566 |
| C#Cc1nc2c([nH]1)OCN2[C@H](C(=O)c1cccnc1)[N+](=O)[O-] | 533 |
| O=C(Oc1ccoc1C(=O)Nc1cccnc1)c1c[nH]nn1 | 54 |
| CC(=O)c1ncc(NC(=O)c2cc3onnc3cn2)cc1O | 0 |

**C17H18FN3O (±4 kJ/mol)**

| isomer | enthalpy above the lowest of these (kJ/mol) |
| --- | --- |
| Fc1ccc2cc(OCCCCCc3cnn[nH]3)ccc2c1 | 49 |
| OCC[C@H]1C[C@H](F)[C@@H](/N=C/c2ccccc2)c2nccnc21 | 0 |

**C9H13NO2 (±0.9 kJ/mol)**

| isomer | enthalpy above the lowest of these (kJ/mol) |
| --- | --- |
| CC(=O)[C@H]1C(=O)N[C@H]1C1CCC1 | 8 |
| CC(=O)[C@H]1C(=O)N[C@@H]1C1CCC1 | 0 |

**C13H19NO5S (±1.3 kJ/mol)**

| isomer | enthalpy above the lowest of these (kJ/mol) |
| --- | --- |
| O=C(C1CCC1)[C@H]1CS[C@H](O)O[C@@H]1C(=O)N[C@H]1CCO1 | 6 |
| O=C(C1CCC1)[C@H]1CS[C@@H](O)O[C@@H]1C(=O)N[C@H]1CCO1 | 1 |
| O=C(C1CCC1)[C@H]1CS[C@@H](O)O[C@@H]1C(=O)N[C@@H]1CCO1 | 0 |
| O=C(C1CCC1)[C@H]1CS[C@H](O)O[C@@H]1C(=O)N[C@@H]1CCO1 | 0 |

**C12H21NOS (±1 kJ/mol)**

| isomer | enthalpy above the lowest of these (kJ/mol) |
| --- | --- |
| C1CO[C@]2(C[C@H]3CCNC3)CSC[C@H]2C1 | 12 |
| C1CO[C@]2(C[C@@H]3CCNC3)CSC[C@H]2C1 | 11 |
| C1CO[C@]2(C[C@@H]3CCNC3)CSC[C@@H]2C1 | 2 |
| C1CO[C@]2(C[C@H]3CCNC3)CSC[C@@H]2C1 | 0 |